A relaxed molecule: calculated positions (Å); atoms in no particular order

atom x y z
H1 0.533 -0.594 0.333
H2 4.147 -1.577 -1.309
H3 -2.105 -2.514 2.115
H4 -1.985 3.087 -0.881
C5 1.126 0.627 -1.145
C6 2.438 0.420 -1.007
C7 -1.856 -1.615 2.686
H8 -2.818 0.233 1.084
H9 -2.197 -1.170 0.178
H10 -2.056 0.229 -1.997
C11 -1.909 -0.292 0.769
C12 -1.056 0.631 -0.083
H13 -2.782 -1.177 3.072
H14 -1.211 -1.883 3.518
N15 0.149 -0.095 -0.458
C16 -2.226 2.277 -1.557
C17 -1.827 1.032 -1.304
H18 4.912 -0.190 -0.496
C19 4.178 -0.993 -0.388
H20 0.776 1.360 -1.855
H21 4.470 -1.635 0.438
O22 -1.152 -0.689 1.890
H23 3.174 0.955 -1.592
O24 2.902 -0.472 -0.075
H25 -2.800 2.517 -2.439
H26 -0.828 1.527 0.508

Bonds of each atom but hydrogen, with their lengths:
C5: C6 1.335, N15 1.396, H20 1.079
C6: C5 1.335, H23 1.082, O24 1.371
C7: H3 1.094, H13 1.095, H14 1.086, O22 1.410
C11: H8 1.096, H9 1.097, C12 1.518, O22 1.410
C12: C11 1.518, N15 1.456, C17 1.499, H26 1.097
N15: H1 1.011, C5 1.396, C12 1.456
C16: H4 1.082, C17 1.332, H25 1.079
C17: H10 1.085, C12 1.499, C16 1.332
C19: H2 1.091, H18 1.093, H21 1.086, O24 1.413
O22: C7 1.410, C11 1.410
O24: C6 1.371, C19 1.413

Double bonds: C5=C6, C16=C17

SMILES: C=C[C@@H](COC)N/C=C\OC

Atoms in the order of the SMILES: C16, C17, C12, C11, O22, C7, N15, C5, C6, O24, C19